# Conformers (computed, gas phase, atoms numbered as in the SMILES, hydrogens last, ±0.4 kJ/mol)

## C=C[C@@H](O/C=C\N(C)C)OC(C)=O

conformer  shape                                                                                         relative energy (kJ/mol)
1          C1-C2-C3-O4 7°; C2-C3-O4-C5 -174°; C3-O4-C5-C6 -113°; C5-C6-N7-C8 -14°; C2-C3-O10-C11 141°    0.00
2          C1-C2-C3-O4 125°; C2-C3-O4-C5 -172°; C3-O4-C5-C6 -150°; C5-C6-N7-C8 155°; C2-C3-O10-C11 138°  0.68
3          C1-C2-C3-O4 126°; C2-C3-O4-C5 -169°; C3-O4-C5-C6 -162°; C5-C6-N7-C8 -17°; C2-C3-O10-C11 138°  2.38
4          C1-C2-C3-O4 136°; C2-C3-O4-C5 -169°; C3-O4-C5-C6 148°; C5-C6-N7-C8 -16°; C2-C3-O10-C11 89°    3.44
5          C1-C2-C3-O4 136°; C2-C3-O4-C5 -170°; C3-O4-C5-C6 136°; C5-C6-N7-C8 146°; C2-C3-O10-C11 88°    5.05

## C=C[C@@H](O/C=C/N(C)C)S(C)(=O)=O

conformer  shape                                                                                         relative energy (kJ/mol)
1          C1-C2-C3-O4 1°; C2-C3-O4-C5 -164°; C3-O4-C5-C6 -166°; C5-C6-N7-C8 5°; C2-C3-S10-C11 -74°      0.00
2          C1-C2-C3-O4 160°; C2-C3-O4-C5 -152°; C3-O4-C5-C6 126°; C5-C6-N7-C8 -141°; C2-C3-S10-C11 -58°  3.64
3          C1-C2-C3-O4 12°; C2-C3-O4-C5 63°; C3-O4-C5-C6 175°; C5-C6-N7-C8 7°; C2-C3-S10-C11 -173°       7.58
4          C1-C2-C3-O4 122°; C2-C3-O4-C5 60°; C3-O4-C5-C6 158°; C5-C6-N7-C8 -137°; C2-C3-S10-C11 -168°   10.22

## C=C[C@@H](O/C=C/N(C)C)c1ccc(N)cc1

conformer  shape                                                                                        relative energy (kJ/mol)
1          C1-C2-C3-O4 -1°; C2-C3-O4-C5 -171°; C3-O4-C5-C6 -133°; C5-C6-N7-C8 -8°; C2-C3-C10-C11 123°   0.00
2          C1-C2-C3-O4 -2°; C2-C3-O4-C5 -174°; C3-O4-C5-C6 132°; C5-C6-N7-C8 -137°; C2-C3-C10-C11 122°  0.24
3          C1-C2-C3-O4 125°; C2-C3-O4-C5 -172°; C3-O4-C5-C6 141°; C5-C6-N7-C8 -5°; C2-C3-C10-C11 -80°   2.54
4          C1-C2-C3-O4 124°; C2-C3-O4-C5 -66°; C3-O4-C5-C6 141°; C5-C6-N7-C8 -4°; C2-C3-C10-C11 -108°   3.93
5          C1-C2-C3-O4 -5°; C2-C3-O4-C5 -83°; C3-O4-C5-C6 14°; C5-C6-N7-C8 136°; C2-C3-C10-C11 -49°     4.95

## C=C[C@@H](O/C=C\N(C)C)c1ccc(N)cc1

conformer  shape                                                                                        relative energy (kJ/mol)
1          C1-C2-C3-O4 -2°; C2-C3-O4-C5 -172°; C3-O4-C5-C6 136°; C5-C6-N7-C8 8°; C2-C3-C10-C11 -60°     0.00
2          C1-C2-C3-O4 1°; C2-C3-O4-C5 -171°; C3-O4-C5-C6 -179°; C5-C6-N7-C8 -21°; C2-C3-C10-C11 109°   0.21
3          C1-C2-C3-O4 123°; C2-C3-O4-C5 -173°; C3-O4-C5-C6 60°; C5-C6-N7-C8 -178°; C2-C3-C10-C11 105°  4.64
4          C1-C2-C3-O4 123°; C2-C3-O4-C5 175°; C3-O4-C5-C6 38°; C5-C6-N7-C8 73°; C2-C3-C10-C11 111°     5.42

## C=C[C@@H](O/C=C/N)C(=O)O

conformer  shape                                                                                     relative energy (kJ/mol)
1          C1-C2-C3-O4 3°; C2-C3-O4-C5 -161°; C3-O4-C5-C6 -14°; C5-C6-N7-H17 -15°; C2-C3-C8-O9 80°   0.00
2          C1-C2-C3-O4 132°; C2-C3-O4-C5 -174°; C3-O4-C5-C6 4°; C5-C6-N7-H17 134°; C2-C3-C8-O9 103°  0.93
3          C1-C2-C3-O4 2°; C2-C3-O4-C5 -158°; C3-O4-C5-C6 128°; C5-C6-N7-H17 -16°; C2-C3-C8-O9 77°   1.35
4          C1-C2-C3-O4 121°; C2-C3-O4-C5 -72°; C3-O4-C5-C6 -123°; C5-C6-N7-H17 16°; C2-C3-C8-O9 56°  1.59
5          C1-C2-C3-O4 -3°; C2-C3-O4-C5 -168°; C3-O4-C5-C6 -2°; C5-C6-N7-H17 -9°; C2-C3-C8-O9 -98°   3.65

## C=C[C@@H](O/C=C/N)C(N)=O

conformer  shape                                                                                       relative energy (kJ/mol)
1          C1-C2-C3-O4 4°; C2-C3-O4-C5 -165°; C3-O4-C5-C6 -5°; C5-C6-N7-H17 137°; C2-C3-C8-N9 -93°     0.00
2          C1-C2-C3-O4 1°; C2-C3-O4-C5 -86°; C3-O4-C5-C6 13°; C5-C6-N7-H17 -134°; C2-C3-C8-N9 -122°    1.06
3          C1-C2-C3-O4 -4°; C2-C3-O4-C5 -83°; C3-O4-C5-C6 -134°; C5-C6-N7-H17 14°; C2-C3-C8-N9 -118°   2.44
4          C1-C2-C3-O4 4°; C2-C3-O4-C5 -160°; C3-O4-C5-C6 -153°; C5-C6-N7-H17 137°; C2-C3-C8-N9 -108°  3.10